# Vibrations, computed (gas phase, harmonic)

## C[S@](=O)CN(C=O)Cc1ccc(C#N)cc1, C11H12N2O2S

Harmonic vibrations (cm^-1): 27, 36, 38, 46, 69, 120, 132, 160, 204, 219, 232, 261, 290, 309, 345, 375, 391, 408, 420, 456, 501, 548, 562, 653, 675, 695, 706, 719, 762, 837, 858, 868, 899, 924, 953, 974, 983, 988, 998, 1025, 1042, 1097, 1130, 1172, 1200, 1217, 1226, 1243, 1298, 1312, 1318, 1337, 1344, 1398, 1426, 1433, 1445, 1455, 1459, 1475, 1498, 1549, 1616, 1661, 1749, 2281, 3000, 3042, 3045, 3063, 3118, 3133, 3148, 3160, 3178, 3189, 3210, 3211
Zero-point energy: 566 kJ/mol
Entropy at 298.15 K (vibrations below 60 cm^-1 counted as 60): 535.5 J/(mol K)
Rotational constants (GHz): 0.792, 0.258, 0.220

## CSCN(C=O)CC(=O)O, C5H9NO3S

Harmonic vibrations (cm^-1): 34, 47, 56, 67, 134, 167, 184, 252, 295, 337, 354, 413, 492, 505, 642, 653, 688, 718, 765, 876, 892, 937, 977, 1008, 1016, 1030, 1168, 1201, 1235, 1315, 1325, 1329, 1360, 1423, 1432, 1454, 1469, 1476, 1482, 1492, 1752, 1827, 2996, 3044, 3062, 3064, 3124, 3131, 3132, 3151, 3775
Zero-point energy: 387 kJ/mol
Entropy at 298.15 K (vibrations below 60 cm^-1 counted as 60): 449.7 J/(mol K)
Rotational constants (GHz): 1.525, 0.746, 0.586

## CSCN(C=O)CC(C)(C)C, C8H17NOS

Harmonic vibrations (cm^-1): 45, 49, 72, 95, 133, 172, 178, 237, 242, 262, 285, 304, 313, 320, 340, 382, 392, 419, 455, 524, 702, 713, 754, 765, 867, 906, 928, 937, 955, 958, 962, 977, 1021, 1034, 1054, 1068, 1192, 1198, 1252, 1291, 1297, 1329, 1336, 1364, 1391, 1402, 1404, 1428, 1433, 1454, 1459, 1472, 1487, 1488, 1490, 1496, 1497, 1515, 1516, 1529, 1742, 2990, 3024, 3024, 3027, 3032, 3051, 3080, 3089, 3099, 3102, 3102, 3107, 3109, 3111, 3142, 3153, 3155
Zero-point energy: 644 kJ/mol
Entropy at 298.15 K (vibrations below 60 cm^-1 counted as 60): 484.8 J/(mol K)
Rotational constants (GHz): 1.428, 0.582, 0.484

## CSCN(C=O)CC(F)F, C5H9F2NOS

Harmonic vibrations (cm^-1): 44, 52, 65, 75, 120, 168, 183, 244, 300, 326, 341, 423, 449, 517, 578, 678, 716, 764, 885, 896, 939, 977, 1014, 1026, 1088, 1121, 1157, 1209, 1231, 1322, 1328, 1356, 1362, 1407, 1422, 1448, 1456, 1473, 1477, 1482, 1491, 1747, 2997, 3044, 3066, 3080, 3119, 3128, 3132, 3146, 3151
Zero-point energy: 384 kJ/mol
Entropy at 298.15 K (vibrations below 60 cm^-1 counted as 60): 449.9 J/(mol K)
Rotational constants (GHz): 1.577, 0.679, 0.550

## CSCN(C=O)CCC(=O)O, C6H11NO3S

Harmonic vibrations (cm^-1): 40, 44, 60, 73, 116, 133, 178, 192, 220, 287, 316, 341, 407, 430, 514, 551, 620, 664, 686, 715, 762, 805, 840, 896, 969, 976, 1015, 1023, 1026, 1074, 1166, 1200, 1222, 1258, 1313, 1326, 1349, 1361, 1405, 1422, 1431, 1457, 1468, 1473, 1479, 1491, 1492, 1738, 1808, 2989, 3041, 3062, 3067, 3074, 3117, 3128, 3137, 3139, 3148, 3770
Zero-point energy: 464 kJ/mol
Entropy at 298.15 K (vibrations below 60 cm^-1 counted as 60): 471.2 J/(mol K)
Rotational constants (GHz): 1.509, 0.565, 0.454

## CSCN(C=O)CCO, C5H11NO2S

Harmonic vibrations (cm^-1): 37, 65, 98, 113, 174, 199, 219, 248, 302, 350, 381, 429, 518, 612, 669, 716, 763, 805, 881, 905, 978, 1016, 1019, 1028, 1088, 1117, 1206, 1224, 1260, 1319, 1331, 1361, 1377, 1397, 1426, 1458, 1473, 1478, 1482, 1488, 1491, 1516, 1729, 3005, 3009, 3042, 3056, 3058, 3086, 3116, 3120, 3130, 3150, 3688
Zero-point energy: 438 kJ/mol
Entropy at 298.15 K (vibrations below 60 cm^-1 counted as 60): 427.3 J/(mol K)
Rotational constants (GHz): 1.989, 0.895, 0.802